Bonds broken and formed, calculated (isolated molecules, 298.15 K, bond dissociation enthalpies in kcal/mol, machine-learned potential, ±0.5 kcal/mol)

CC(C)c1ccc(S)s1 + hydrogen peroxide (OO) → methanol (CO) + CC(O)c1ccc(S)s1
Broken: C-C in CC(C)c1ccc(S)s1 73.3, O-O in hydrogen peroxide (OO) 50.1
Formed: C-O in methanol (CO) 91.8, C-O in CC(O)c1ccc(S)s1 79.6
ΔH = 123.4 - 171.4 = -48.0 kcal/mol